Hydrolysis of the C(=O)-O bond with O by substituent, computed (gas phase, 298.15 K, from a machine-learned potential, ±2 kJ/mol)

| substituent | molecule | product | reaction enthalpy (kJ/mol) |
| --- | --- | --- | --- |
| chloro | NCCOC(=O)NCCl | NCCO + O=C(O)NCCl | 9.8 |
| methylthio | CSCNC(=O)OCCN | CSCNC(=O)O + NCCO | 8.8 |
| H | CNC(=O)OCCN | CNC(=O)O + NCCO | 7.7 |
| ethynyl | C#CCNC(=O)OCCN | C#CCNC(=O)O + NCCO | 8.5 |
| nitro | NCCOC(=O)NC[N+](=O)[O-] | NCCO + O=C(O)NC[N+](=O)[O-] | 12.9 |
| acetamido | CC(=O)NCNC(=O)OCCN | CC(=O)NCNC(=O)O + NCCO | 9.6 |
| trifluoromethyl | NCCOC(=O)NCC(F)(F)F | NCCO + O=C(O)NCC(F)(F)F | 9.7 |
| ethyl | CCCNC(=O)OCCN | CCCNC(=O)O + NCCO | 7.7 |
| bromo | NCCOC(=O)NCBr | NCCO + O=C(O)NCBr | 10.8 |
| carbamoyl | NCCOC(=O)NCC(N)=O | NC(=O)CNC(=O)O + NCCO | 7.6 |
| methyl | CCNC(=O)OCCN | CCNC(=O)O + NCCO | 7.4 |
| cyano | N#CCNC(=O)OCCN | N#CCNC(=O)O + NCCO | 9.9 |
| phenyl | NCCOC(=O)NCc1ccccc1 | NCCO + O=C(O)NCc1ccccc1 | 10.5 |
| isopropyl | CC(C)CNC(=O)OCCN | CC(C)CNC(=O)O + NCCO | 8.2 |
| dimethylamino | CN(C)CNC(=O)OCCN | CN(C)CNC(=O)O + NCCO | 10.9 |
| carboxy | NCCOC(=O)NCC(=O)O | NCCO + O=C(O)CNC(=O)O | 8.3 |
| hydroxymethyl | NCCOC(=O)NCCO | NCCO + O=C(O)NCCO | 15.6 |
| hydroxy | NCCOC(=O)NCO | NCCO + O=C(O)NCO | 8.9 |
| methylsulfonyl | CS(=O)(=O)CNC(=O)OCCN | CS(=O)(=O)CNC(=O)O + NCCO | 10.1 |
| fluoro | NCCOC(=O)NCF | NCCO + O=C(O)NCF | 7.7 |
| formyl | NCCOC(=O)NCC=O | NCCO + O=CCNC(=O)O | 8.6 |
| vinyl | C=CCNC(=O)OCCN | C=CCNC(=O)O + NCCO | 8.3 |
| mercapto | NCCOC(=O)NCS | NCCO + O=C(O)NCS | 9.7 |
| acetyl | CC(=O)CNC(=O)OCCN | CC(=O)CNC(=O)O + NCCO | 7.8 |
| benzyl | NCCOC(=O)NCCc1ccccc1 | NCCO + O=C(O)NCCc1ccccc1 | 9.0 |
| aminomethyl | NCCNC(=O)OCCN | NCCNC(=O)O + NCCO | 7.2 |
| methoxy | COCNC(=O)OCCN | COCNC(=O)O + NCCO | 8.6 |
| tert-butyl | CC(C)(C)CNC(=O)OCCN | CC(C)(C)CNC(=O)O + NCCO | 7.9 |
| cyclopropyl | NCCOC(=O)NCC1CC1 | NCCO + O=C(O)NCC1CC1 | 8.8 |
| amino | NCCOC(=O)NCN | NCCO + NCNC(=O)O | 7.7 |